Computed conformers of O[C@@H]1CCC=C1OC(F)(F)F (isolated molecules, atoms numbered as in the SMILES, hydrogens last, from a machine-learned potential, ±0.1 kcal/mol)

conformer: shape | energy above the lowest (kcal/mol)
- 1: H12-O1-C2-C3 179°; C5-C6-O7-C8 -3°; C6-O7-C8-F9 -179° | 0.00
- 2: H12-O1-C2-C3 -179°; C5-C6-O7-C8 149°; C6-O7-C8-F9 -170° | 0.75
- 3: H12-O1-C2-C3 -174°; C5-C6-O7-C8 -128°; C6-O7-C8-F9 54° | 1.78
- 4: H12-O1-C2-C3 66°; C5-C6-O7-C8 -137°; C6-O7-C8-F9 55° | 2.53